Computed deprotonation enthalpies (gas phase, 298.15 K, machine-learned potential, ±0.5 kcal/mol)

CS(=O)C(=O)CCC(=O)B(O)O

| ion formed | atom | deprotonation enthalpy (kcal/mol) |
| --- | --- | --- |
| CS(=O)C(=O)[CH-]CC(=O)B(O)O | C | 327.9 |
| CS(=O)C(=O)CCC(=O)B([O-])O | O | 335.1 |
| CS(=O)C(=O)C[CH-]C(=O)B(O)O | C | 337.1 |
| [CH2-]S(=O)C(=O)CCC(=O)B(O)O | C | 349.2 |

CS(=O)C(=O)CCC(=O)C1CO1

| ion formed | atom | deprotonation enthalpy (kcal/mol) |
| --- | --- | --- |
| CS(=O)C(=O)[CH-]CC(=O)C1CO1 | C | 336.6 |
| [CH2-]S(=O)C(=O)CCC(=O)C1CO1 | C | 361.7 |

CS(=O)C(=O)CCC(=O)Oc1ccccc1

| ion formed | atom | deprotonation enthalpy (kcal/mol) |
| --- | --- | --- |
| CS(=O)C(=O)[CH-]CC(=O)Oc1ccccc1 | C | 340.8 |
| CS(=O)C(=O)C[CH-]C(=O)Oc1ccccc1 | C | 350.3 |
| [CH2-]S(=O)C(=O)CCC(=O)Oc1ccccc1 | C | 361.4 |